Bond dissociation enthalpy by substituent, calculated (gas phase, 298.15 K, from a machine-learned potential, ±0.018 eV)

substituent	molecule	product	bond dissociation enthalpy (eV)
H	Fc1ncco1	Fc1nc[c]o1 + [H]	5.305
ethynyl	C#Cc1coc(F)n1	C#Cc1[c]oc(F)n1 + [H]	5.334
vinyl	C=Cc1coc(F)n1	C=Cc1[c]oc(F)n1 + [H]	5.301
chloro	Fc1nc(Cl)co1	Fc1nc(Cl)[c]o1 + [H]	5.380
trifluoromethyl	Fc1nc(C(F)(F)F)co1	Fc1nc(C(F)(F)F)[c]o1 + [H]	5.369
tert-butyl	CC(C)(C)c1coc(F)n1	CC(C)(C)c1[c]oc(F)n1 + [H]	5.293
methylthio	CSc1coc(F)n1	CSc1[c]oc(F)n1 + [H]	5.341
acetamido	CC(=O)Nc1coc(F)n1	CC(=O)Nc1[c]oc(F)n1 + [H]	5.391
fluoro	Fc1coc(F)n1	Fc1[c]oc(F)n1 + [H]	5.403
methoxy	COc1coc(F)n1	COc1[c]oc(F)n1 + [H]	5.240
dimethylamino	CN(C)c1coc(F)n1	CN(C)c1[c]oc(F)n1 + [H]	4.849
carbamoyl	NC(=O)c1coc(F)n1	NC(=O)c1[c]oc(F)n1 + [H]	5.377
ethyl	CCc1coc(F)n1	CCc1[c]oc(F)n1 + [H]	5.302
methoxycarbonyl	COC(=O)c1coc(F)n1	COC(=O)c1[c]oc(F)n1 + [H]	5.355
acetyl	CC(=O)c1coc(F)n1	CC(=O)c1[c]oc(F)n1 + [H]	5.351
benzyl	Fc1nc(Cc2ccccc2)co1	Fc1nc(Cc2ccccc2)[c]o1 + [H]	5.329
isopropyl	CC(C)c1coc(F)n1	CC(C)c1[c]oc(F)n1 + [H]	5.303
hydroxymethyl	OCc1coc(F)n1	OCc1[c]oc(F)n1 + [H]	5.320
carboxy	O=C(O)c1coc(F)n1	O=C(O)c1[c]oc(F)n1 + [H]	5.367
acetoxy	CC(=O)Oc1coc(F)n1	CC(=O)Oc1[c]oc(F)n1 + [H]	5.362
formyl	O=Cc1coc(F)n1	O=Cc1[c]oc(F)n1 + [H]	5.350
phenyl	Fc1nc(-c2ccccc2)co1	Fc1nc(-c2ccccc2)[c]o1 + [H]	5.287
cyano	N#Cc1coc(F)n1	N#Cc1[c]oc(F)n1 + [H]	5.363
hydroxy	Oc1coc(F)n1	Oc1[c]oc(F)n1 + [H]	5.305
amino	Nc1coc(F)n1	Nc1[c]oc(F)n1 + [H]	5.008
nitro	O=[N+]([O-])c1coc(F)n1	O=[N+]([O-])c1[c]oc(F)n1 + [H]	5.416
cyclopropyl	Fc1nc(C2CC2)co1	Fc1nc(C2CC2)[c]o1 + [H]	5.190
bromo	Fc1nc(Br)co1	Fc1nc(Br)[c]o1 + [H]	5.377
methyl	Cc1coc(F)n1	Cc1[c]oc(F)n1 + [H]	5.302
aminomethyl	NCc1coc(F)n1	NCc1[c]oc(F)n1 + [H]	5.306
methylsulfonyl	CS(=O)(=O)c1coc(F)n1	CS(=O)(=O)c1[c]oc(F)n1 + [H]	5.405

substituent	molecule	product	bond dissociation enthalpy (eV)
allyl	C=CCCS	C=CC[CH]S + [H]	4.057
mercapto	SCS	S[CH]S + [H]	3.930
cyclobutyl	SCC1CCC1	S[CH]C1CCC1 + [H]	4.061
bromo	SCBr	S[CH]Br + [H]	4.067
methoxy	COCS	CO[CH]S + [H]	4.078
carboxy	O=C(O)CS	O=C(O)[CH]S + [H]	3.626
cyclopropyl	SCC1CC1	S[CH]C1CC1 + [H]	4.044
isopropenyl	C=C(C)CS	C=C(C)[CH]S + [H]	3.641
acetyl	CC(=O)CS	CC(=O)[CH]S + [H]	3.539
phenoxy	SCOc1ccccc1	S[CH]Oc1ccccc1 + [H]	4.061
amino	NCS	N[CH]S + [H]	3.912
4-chlorophenyl	SCc1ccc(Cl)cc1	S[CH]c1ccc(Cl)cc1 + [H]	3.631
4-cyanophenyl	N#Cc1ccc(CS)cc1	N#Cc1ccc([CH]S)cc1 + [H]	3.592
propargyl	C#CCCS	C#CC[CH]S + [H]	4.099
2-furyl	SCc1ccco1	S[CH]c1ccco1 + [H]	3.576
formyl	O=CCS	O=C[CH]S + [H]	3.497
chloromethyl	SCCCl	S[CH]CCl + [H]	4.045
hydroxy	OCS	O[CH]S + [H]	4.026
2-oxopropyl	CC(=O)CCS	CC(=O)C[CH]S + [H]	4.139
4-methylphenyl	Cc1ccc(CS)cc1	Cc1ccc([CH]S)cc1 + [H]	3.639
phenyl	SCc1ccccc1	S[CH]c1ccccc1 + [H]	3.642
2-thienyl	SCc1cccs1	S[CH]c1cccs1 + [H]	3.560
carboxymethyl	O=C(O)CCS	O=C(O)C[CH]S + [H]	4.138
2-hydroxyethyl	OCCCS	OCC[CH]S + [H]	4.056
4-fluorophenyl	Fc1ccc(CS)cc1	Fc1ccc([CH]S)cc1 + [H]	3.652
aminomethyl	NCCS	NC[CH]S + [H]	4.036
methylthio	CSCS	CS[CH]S + [H]	3.913
4-(trifluoromethyl)phenyl	FC(F)(F)c1ccc(CS)cc1	FC(F)(F)c1ccc([CH]S)cc1 + [H]	3.623
methylsulfinyl	CS(=O)CS	CS(=O)[CH]S + [H]	3.933
fluoro	FCS	F[CH]S + [H]	4.198
ethynyl	C#CCS	C#C[CH]S + [H]	3.622
trimethylsilyl	C[Si](C)(C)CS	C[Si](C)(C)[CH]S + [H]	3.887
carbamoyl	NC(=O)CS	NC(=O)[CH]S + [H]	3.717
methoxymethyl	COCCS	COC[CH]S + [H]	4.060
methoxycarbonyl	COC(=O)CS	COC(=O)[CH]S + [H]	3.641
silyl	[SiH3]CS	[SiH3][CH]S + [H]	3.878
vinyl	C=CCS	C=C[CH]S + [H]	3.567
acetamido	CC(=O)NCS	CC(=O)N[CH]S + [H]	3.995
dihydroxyboryl	OB(O)CS	OB(O)[CH]S + [H]	3.759
trifluoromethyl	FC(F)(F)CS	FC(F)(F)[CH]S + [H]	4.121